Reaction thermochemistry (computed, isolated molecules, 298.15 K, ±0.03 eV)

reaction,type,heat of reaction (eV)
CC=O (acetaldehyde) + Cc1cccc(OCC(C)C)c1 -> CC(=O)c1cccc(OCC(C)C)c1 + C (methane),reverse of the exchange of groups with methane,-0.474
CC(=O)c1cc(OCC(C)C)ccc1Cl + Cl (hydrogen chloride) -> CC(=O)c1cccc(OCC(C)C)c1 + ClCl (chlorine),reverse of the chlorination of the aromatic ring,1.074
CC(C)C (isobutane) + COc1cccc(C(C)=O)c1 -> CC(=O)c1cccc(OCC(C)C)c1 + C (methane),reverse of the exchange of groups with methane,-0.256
CC(C)COc1cccc(C(C)O)c1 -> CC(=O)c1cccc(OCC(C)C)c1 + [H][H] (hydrogen),reverse of the hydrogenation of the C=O bond,0.499
CB(C)C(Cl)C(C)C + Cl (hydrogen chloride) -> CB(C)CC(C)C + ClCl (chlorine),reverse of the chlorination of a saturated carbon,1.357
CB(CCl)CC(C)C + Cl (hydrogen chloride) -> CB(C)CC(C)C + ClCl (chlorine),reverse of the chlorination of a saturated carbon,1.148
CCB(C)C + CCC (propane) -> CB(C)CC(C)C + C (methane),reverse of the exchange of groups with methane,-0.195
C#CCN(C)C(=O)C(Cl)NC(C)=O + Cl (hydrogen chloride) -> C#CCN(C)C(=O)CNC(C)=O + ClCl (chlorine),reverse of the chlorination of a saturated carbon,1.237
C#CCN(C)C(=O)CN + CC(=O)O (acetic acid) -> C#CCN(C)C(=O)CNC(C)=O + O (water),reverse of the hydrolysis of the C(=O)-N bond,-0.313
C#CC (propyne) + CC(=O)NCC(=O)N(C)C -> C#CCN(C)C(=O)CNC(C)=O + C (methane),reverse of the exchange of groups with methane,-0.042
C#CCNC + CC(=O)NCC(=O)O -> C#CCN(C)C(=O)CNC(C)=O + O (water),reverse of the hydrolysis of the C(=O)-N bond,-0.284
COC(=O)C1CCC(O)(C#N)C(SC)C1 -> COC(=O)C1CCC(=O)C(SC)C1 + C#N (hydrogen cyanide),reverse of the addition of hydrogen cyanide to the carbonyl group,0.573
COC(=O)C1CCC(=NO)C(SC)C1 + O (water) -> COC(=O)C1CCC(=O)C(SC)C1 + NO (hydroxylamine),reverse of the oxime formation,0.491
COC(=O)C1CCC(O)(O)C(SC)C1 -> COC(=O)C1CCC(=O)C(SC)C1 + O (water),reverse of the hydration of the carbonyl group,0.368
COC=O (methyl formate) + CSC1CC(C)CCC1=O -> COC(=O)C1CCC(=O)C(SC)C1 + C (methane),reverse of the exchange of groups with methane,-0.354